# Computed proton affinities (isolated molecules, 298.15 K, ±2 kJ/mol)

## CC(=O)C1CCCCS1

| ion formed | atom | proton affinity (kJ/mol) |
| --- | --- | --- |
| CC(=O)C1CCCC[SH+]1 | S | 862 |
| CC(=[OH+])C1CCCCS1 | O | 854 |

## O=C1CC([N+](=O)[O-])CO1

| ion formed | atom | proton affinity (kJ/mol) |
| --- | --- | --- |
| O=[N+]([O-])C1COC(=[OH+])C1 | O | 801 |